Computed electron affinities of radicals (gas phase, 298.15 K, from a machine-learned potential, ±0.5 kcal/mol):

{"radical": "CN=C(CB([O])O)B(O)O", "anion": "CN=C(CB([O-])O)B(O)O", "electron_affinity_kcal_per_mol": 93.9}
{"radical": "CN=C(CB(O)O)B([O])O", "anion": "CN=C(CB(O)O)B([O-])O", "electron_affinity_kcal_per_mol": 86.9}
{"radical": "[O]c1ccc2c(Cl)c[nH]c2c1", "anion": "[O-]c1ccc2c(Cl)c[nH]c2c1", "electron_affinity_kcal_per_mol": 51.2}
{"radical": "Oc1ccc2c(c1)[N]C=C2Cl", "anion": "Oc1ccc2c(Cl)c[n-]c2c1", "electron_affinity_kcal_per_mol": 58.5}
{"radical": "[C]#Cc1cc2ccc(C(F)(F)F)cc2o1", "anion": "[C-]#Cc1cc2ccc(C(F)(F)F)cc2o1", "electron_affinity_kcal_per_mol": 85.1}
{"radical": "[O]N1CCC(Cl)CC1", "anion": "[O-]N1CCC(Cl)CC1", "electron_affinity_kcal_per_mol": 19.9}